## Heats of reaction (calculated, gas phase, 298.15 K, ±0.02 eV)

reaction: type, heat of reaction (eV), Gibbs energy of reaction (eV)
- OCCCSCC(F)F -> O=CCCSCC(F)F + [H][H]: loss of hydrogen from the alcohol, 0.756, 0.362
- OCCCSCC(F)F -> C=CCSCC(F)F + O: loss of water, 0.305, -0.167
- OCCCSCC(F)F + C -> CCCSCC(F)F + CO: exchange of groups with methane, 0.253, 0.173
- OCCCSCC(F)F + ClCl -> OC(Cl)CCSCC(F)F + Cl: chlorination of a saturated carbon, -1.483, -1.445
- OCCSCCO + C -> CCSCCO + CO: exchange of groups with methane, 0.306, 0.172
- OCCSCCO + ClCl -> OCCSC(Cl)CO + Cl: chlorination of a saturated carbon, -1.249, -1.241
- OCCSCCO + OO -> O=S(CCO)CCO + O: oxidation of the sulfur atom with hydrogen peroxide, -2.245, -2.206
- OCCSCCO + ClCl -> OCCSCC(O)Cl + Cl: chlorination of a saturated carbon, -1.438, -1.422